# Conformers (calculated, gas phase, atoms numbered as in the SMILES, hydrogens last, machine-learned potential, ±0.4 kJ/mol)

## CC(=O)Nc1ncccc1C(N)=O

conformer	shape	ΔE (kJ/mol)
1	C1-C2-N4-C5 6°; C2-N4-C5-N6 9°; C9-C10-C11-N12 -22°; C10-C11-N12-H21 -174°; hydrogen bond N4-H···O13 1.88 Å	0.00
2	C1-C2-N4-C5 172°; C2-N4-C5-N6 -137°; C9-C10-C11-N12 50°; C10-C11-N12-H21 171°	4.20
3	C1-C2-N4-C5 178°; C2-N4-C5-N6 29°; C9-C10-C11-N12 -24°; C10-C11-N12-H21 -21°; hydrogen bond N4-H···O13 1.88 Å	10.08
4	C1-C2-N4-C5 8°; C2-N4-C5-N6 15°; C9-C10-C11-N12 -152°; C10-C11-N12-H21 170°	10.87

## CC(=O)Nc1ncccc1CN

conformer	shape	ΔE (kJ/mol)
1	C1-C2-N4-C5 11°; C2-N4-C5-N6 18°; C9-C10-C11-N12 122°; C10-C11-N12-H22 -64°; hydrogen bond N4-H···N12 2.08 Å	0.00
2	C1-C2-N4-C5 169°; C2-N4-C5-N6 -126°; C9-C10-C11-N12 65°; C10-C11-N12-H22 -173°; hydrogen bond N12-H···O3 2.25 Å	4.37
3	C1-C2-N4-C5 -166°; C2-N4-C5-N6 125°; C9-C10-C11-N12 28°; C10-C11-N12-H22 -171°	7.48
4	C1-C2-N4-C5 -1°; C2-N4-C5-N6 -6°; C9-C10-C11-N12 6°; C10-C11-N12-H22 -170°	14.32
5	C1-C2-N4-C5 -6°; C2-N4-C5-N6 -13°; C9-C10-C11-N12 101°; C10-C11-N12-H22 176°	17.66

## CC(=O)Nc1ncccc1CO

conformer	shape	ΔE (kJ/mol)
1	C1-C2-N4-C5 165°; C2-N4-C5-N6 -125°; C9-C10-C11-O12 76°; C10-C11-O12-H22 69°; hydrogen bond O12-H···O3 1.94 Å	0.00
2	C1-C2-N4-C5 10°; C2-N4-C5-N6 17°; C9-C10-C11-O12 123°; C10-C11-O12-H22 -59°; hydrogen bond N4-H···O12 2.10 Å	10.43
3	C1-C2-N4-C5 -168°; C2-N4-C5-N6 128°; C9-C10-C11-O12 27°; C10-C11-O12-H22 -168°	13.31
4	C1-C2-N4-C5 -1°; C2-N4-C5-N6 0°; C9-C10-C11-O12 0°; C10-C11-O12-H22 180°	21.36

## CC(=O)Nc1ncccc1Cc1ccccc1

conformer	shape	ΔE (kJ/mol)
1	C1-C2-N4-C5 -178°; C2-N4-C5-N6 131°; C9-C10-C11-C12 127°; C10-C11-C12-C13 -48°	0.00
2	C1-C2-N4-C5 -173°; C2-N4-C5-N6 131°; C9-C10-C11-C12 126°; C10-C11-C12-C13 133°	1.44
3	C1-C2-N4-C5 8°; C2-N4-C5-N6 17°; C9-C10-C11-C12 115°; C10-C11-C12-C13 -44°	4.28
4	C1-C2-N4-C5 172°; C2-N4-C5-N6 -125°; C9-C10-C11-C12 -26°; C10-C11-C12-C13 107°	4.40
5	C1-C2-N4-C5 -166°; C2-N4-C5-N6 123°; C9-C10-C11-C12 29°; C10-C11-C12-C13 -106°	4.54

## CC(=O)Nc1ncccc1O

conformer	shape	ΔE (kJ/mol)
1	C1-C2-N4-C5 -179°; C2-N4-C5-N6 -180°; C9-C10-O11-H19 179°; hydrogen bond O11-H···O3 1.60 Å	0.00
2	C1-C2-N4-C5 -1°; C2-N4-C5-N6 1°; C9-C10-O11-H19 -2°	27.55

## CC(=O)Oc1cccnc1C

conformer	shape	ΔE (kJ/mol)
1	C1-C2-O4-C5 -178°; C2-O4-C5-C6 -105°	0.00
2	C1-C2-O4-C5 5°; C2-O4-C5-C6 -95°	17.92